# Electron affinities of radicals (computed, isolated molecules, 298.15 K, ±0.6 kcal/mol)

radical: anion, electron affinity (kcal/mol)
[O]C1C=CC(c2ccncc2)C=C1: [O-]C1C=CC(c2ccncc2)C=C1, 57.1